## Bond dissociation enthalpies, calculated (isolated molecules, 298.15 K, machine-learned potential, ±2 kJ/mol)

### CN(CC(N)=O)C(=O)CS

bond: radicals formed; bond dissociation enthalpy (kJ/mol)
C-N: [CH3] + NC(=O)C[N]C(=O)CS; 380
C-N: C[N]C(=O)CS + [CH2]C(N)=O; 369
C-C: [CH2]N(C)C(=O)CS + N[C]=O; 342
C-N: CN(C[C]=O)C(=O)CS + [NH2]; 424
C-N: C[N]CC(N)=O + O=[C]CS; 378
C-C: CN([C]=O)CC(N)=O + [CH2]S; 336
C-S: [CH2]C(=O)N(C)CC(N)=O + [SH]; 294
C-H: [CH2]N(CC(N)=O)C(=O)CS + [H]; 392
C-H: CN([CH]C(N)=O)C(=O)CS + [H]; 393
N-H: CN(CC([NH])=O)C(=O)CS + [H]; 482
C-H: CN(CC(N)=O)C(=O)[CH]S + [H]; 353
S-H: CN(CC(N)=O)C(=O)C[S] + [H]; 368

### CN(CC(N)=O)C(=O)CS(C)(=O)=O

C-N: [CH3] + CS(=O)(=O)CC(=O)[N]CC(N)=O; 386
C-N: C[N]C(=O)CS(C)(=O)=O + [CH2]C(N)=O; 378
C-C: [CH2]N(C)C(=O)CS(C)(=O)=O + N[C]=O; 348
C-N: CN(C[C]=O)C(=O)CS(C)(=O)=O + [NH2]; 430
C-N: C[N]CC(N)=O + CS(=O)(=O)C[C]=O; 401
C-C: CN([C]=O)CC(N)=O + [CH2]S(C)(=O)=O; 383
C-S: [CH2]C(=O)N(C)CC(N)=O + C[S](=O)=O; 291
C-S: CN(CC(N)=O)C(=O)C[S](=O)=O + [CH3]; 317
C-H: [CH2]N(CC(N)=O)C(=O)CS(C)(=O)=O + [H]; 395
C-H: CN([CH]C(N)=O)C(=O)CS(C)(=O)=O + [H]; 390
N-H: CN(CC([NH])=O)C(=O)CS(C)(=O)=O + [H]; 485
C-H: CN(CC(N)=O)C(=O)[CH]S(C)(=O)=O + [H]; 425
C-H: [CH2]S(=O)(=O)CC(=O)N(C)CC(N)=O + [H]; 439

### CN(CC(N)=O)C(=O)C[N+](=O)[O-]

C-N: [CH3] + NC(=O)C[N]C(=O)C[N+](=O)[O-]; 378
C-N: C[N]C(=O)C[N+](=O)[O-] + [CH2]C(N)=O; 372
C-C: [CH2]N(C)C(=O)C[N+](=O)[O-] + N[C]=O; 342
C-N: CN(C[C]=O)C(=O)C[N+](=O)[O-] + [NH2]; 428
C-N: C[N]CC(N)=O + O=[C]C[N+](=O)[O-]; 383
C-C: CN([C]=O)CC(N)=O + [CH2][N+](=O)[O-]; 348
C-H: [CH2]N(CC(N)=O)C(=O)C[N+](=O)[O-] + [H]; 395
C-H: CN([CH]C(N)=O)C(=O)C[N+](=O)[O-] + [H]; 381
N-H: CN(CC([NH])=O)C(=O)C[N+](=O)[O-] + [H]; 478
C-H: CN(CC(N)=O)C(=O)[CH][N+](=O)[O-] + [H]; 409
C-N: [CH2]C(=O)N(C)CC(N)=O + O=[N+][O-]; 222

### CN(CC1CC1)C(=O)CBr

C-N: [CH3] + O=C(CBr)[N]CC1CC1; 373
C-N: C[N]C(=O)CBr + [CH2]C1CC1; 366
C-C: [CH2]N(C)C(=O)CBr + [CH]1CC1; 383
C-N: C[N]CC1CC1 + O=[C]CBr; 379
C-C: CN([C]=O)CC1CC1 + [CH2]Br; 347
C-Br: [CH2]C(=O)N(C)CC1CC1 + [Br]; 274
C-H: [CH2]N(CC1CC1)C(=O)CBr + [H]; 386
C-H: CN([CH]C1CC1)C(=O)CBr + [H]; 388
C-H: CN(C[C]1CC1)C(=O)CBr + [H]; 445
C-H: CN(CC1[CH]C1)C(=O)CBr + [H]; 456
C-H: CN(CC1CC1)C(=O)[CH]Br + [H]; 399

### CN(CC1CC1)C(=O)CC#N

C-N: [CH3] + N#CCC(=O)[N]CC1CC1; 373
C-N: C[N]C(=O)CC#N + [CH2]C1CC1; 370
C-C: [CH2]N(C)C(=O)CC#N + [CH]1CC1; 386
C-N: C[N]CC1CC1 + N#CC[C]=O; 392
C-C: CN([C]=O)CC1CC1 + [CH2]C#N; 321
C-C: [CH2]C(=O)N(C)CC1CC1 + [C]#N; 484
C-H: [CH2]N(CC1CC1)C(=O)CC#N + [H]; 389
C-H: CN([CH]C1CC1)C(=O)CC#N + [H]; 392
C-H: CN(C[C]1CC1)C(=O)CC#N + [H]; 446
C-H: CN(CC1[CH]C1)C(=O)CC#N + [H]; 455
C-H: CN(CC1CC1)C(=O)[CH]C#N + [H]; 387

### CN(CC1CC1)C(=O)CC(=O)O

C-N: [CH3] + O=C(O)CC(=O)[N]CC1CC1; 384
C-N: C[N]C(=O)CC(=O)O + [CH2]C1CC1; 373
C-C: [CH2]N(C)C(=O)CC(=O)O + [CH]1CC1; 385
C-N: C[N]CC1CC1 + O=[C]CC(=O)O; 397
C-C: CN([C]=O)CC1CC1 + [CH2]C(=O)O; 345
C-C: [CH2]C(=O)N(C)CC1CC1 + O=[C]O; 379
C-O: CN(CC1CC1)C(=O)C[C]=O + [OH]; 467
C-H: [CH2]N(CC1CC1)C(=O)CC(=O)O + [H]; 389
C-H: CN([CH]C1CC1)C(=O)CC(=O)O + [H]; 392
C-H: CN(C[C]1CC1)C(=O)CC(=O)O + [H]; 446
C-H: CN(CC1[CH]C1)C(=O)CC(=O)O + [H]; 457
C-H: CN(CC1CC1)C(=O)[CH]C(=O)O + [H]; 389
O-H: CN(CC1CC1)C(=O)CC([O])=O + [H]; 469

### CN(CC1CC1)C(=O)CC=O

C-N: [CH3] + O=CCC(=O)[N]CC1CC1; 375
C-N: C[N]C(=O)CC=O + [CH2]C1CC1; 370
C-C: [CH2]N(C)C(=O)CC=O + [CH]1CC1; 383
C-N: C[N]CC1CC1 + O=[C]CC=O; 386
C-C: CN([C]=O)CC1CC1 + [CH2]C=O; 325
C-C: [CH2]C(=O)N(C)CC1CC1 + [CH]=O; 333
C-H: [CH2]N(CC1CC1)C(=O)CC=O + [H]; 388
C-H: CN([CH]C1CC1)C(=O)CC=O + [H]; 385
C-H: CN(C[C]1CC1)C(=O)CC=O + [H]; 445
C-H: CN(CC1[CH]C1)C(=O)CC=O + [H]; 457
C-H: CN(CC1CC1)C(=O)[CH]C=O + [H]; 382
C-H: CN(CC1CC1)C(=O)C[C]=O + [H]; 376

### CN(CC1CC1)C(=O)CCO

C-N: [CH3] + O=C(CCO)[N]CC1CC1; 378
C-N: C[N]C(=O)CCO + [CH2]C1CC1; 370
C-C: [CH2]N(C)C(=O)CCO + [CH]1CC1; 382
C-N: C[N]CC1CC1 + O=[C]CCO; 389
C-C: CN([C]=O)CC1CC1 + [CH2]CO; 372
C-C: [CH2]C(=O)N(C)CC1CC1 + [CH2]O; 364
C-O: [CH2]CC(=O)N(C)CC1CC1 + [OH]; 409
C-H: [CH2]N(CC1CC1)C(=O)CCO + [H]; 385
C-H: CN([CH]C1CC1)C(=O)CCO + [H]; 396
C-H: CN(C[C]1CC1)C(=O)CCO + [H]; 445
C-H: CN(CC1[CH]C1)C(=O)CCO + [H]; 456
C-H: CN(CC1CC1)C(=O)[CH]CO + [H]; 404
C-H: CN(CC1CC1)C(=O)C[CH]O + [H]; 398
O-H: CN(CC1CC1)C(=O)CC[O] + [H]; 452